Calculated electron affinities of radicals (isolated molecules, 298.15 K, machine-learned potential, ±2 kJ/mol):

| radical | anion | electron affinity (kJ/mol) |
| --- | --- | --- |
| [CH2]C(=O)OCC(=C)C | C=C(C)COC([CH2-])=O | 181 |
| [C]#CCOC(=O)NCCC | [C-]#CCOC(=O)NCCC | 312 |
| C#CCOC(=O)[N]CCC | C#CCOC(=O)[N-]CCC | 271 |
| [C]#CCNC(=O)C(N)C(F)(F)F | [C-]#CCNC(=O)C(N)C(F)(F)F | 341 |
| C#CC[N]C(=O)C(N)C(F)(F)F | C#CC[N-]C(=O)C(N)C(F)(F)F | 339 |
| C#CCNC(=O)[C](N)C(F)(F)F | C#CCNC(=O)[C-](N)C(F)(F)F | 174 |
| C#CCNC(=O)C([NH])C(F)(F)F | C#CCNC(=O)C([NH-])C(F)(F)F | 219 |
| O=C([CH]Cl)C(=O)c1ccccc1 | O=C([CH-]Cl)C(=O)c1ccccc1 | 254 |